Geometry (computed, isolated molecules, Å, at the energy minimum)

**N[SiH2]OCCCO, C3H11NO2Si**

18
N[SiH2]OCCCO C3H11NO2Si
H -1.6104 -0.3759 -0.0008
H 1.1559 0.6802 2.2240
N -0.9889 0.1255 -1.9243
O -1.7779 -0.3696 0.9506
C 1.1333 -0.6672 0.5646
H -1.4329 -0.5508 -2.5251
C -0.8652 0.5483 1.5254
H -1.5238 0.9803 -1.9190
O 1.3304 0.3440 -0.4247
C 0.4923 -0.0777 1.8021
H 0.5021 -1.4704 0.1732
H -0.7406 1.4218 0.8799
H 1.1527 -1.0754 -2.5560
Si 0.7343 0.1950 -1.9324
H 0.3797 -0.8757 2.5388
H 2.1067 -1.0938 0.8061
H -1.3059 0.8918 2.4600
H 1.2584 1.3697 -2.6422

Rotational constants (GHz): 3.064, 1.577, 1.161

**Nc1ccc(CO[SiH2]C(=O)O)cc1, C8H11NO3Si**

24
Nc1ccc(CO[SiH2]C(=O)O)cc1 C8H11NO3Si
C 0.7292 -0.7804 -0.2600
O 0.0374 3.1290 2.5362
H 0.7748 1.4190 3.8217
H 1.2932 -0.7992 -2.3301
O 2.4137 0.9543 0.0552
H -3.8923 -1.3583 -1.0569
C 2.0998 -0.4339 0.2351
C 0.7557 2.2439 2.1382
C -1.8696 -1.2967 -1.2073
Si 1.4015 2.1950 0.3366
H 2.1912 -0.6740 1.2946
H -0.9752 -1.2671 -3.1613
C -0.3393 -0.9200 0.6227
C -0.7997 -1.1615 -2.0985
H 0.1906 2.2015 -0.4989
O 1.1596 1.2351 2.9514
H 2.1871 3.4197 0.1515
H 2.8625 -0.9810 -0.3159
H -0.1647 -0.8227 1.6865
N -3.1423 -1.6150 -1.6760
H -2.4407 -1.2828 0.8623
C 0.4771 -0.9066 -1.6269
C -1.6237 -1.1750 0.1607
H -3.3258 -1.3234 -2.6211

Rotational constants (GHz): 1.179, 0.422, 0.370

**Nc1ccc(CO[SiH2]CCO)cc1, C9H15NO2Si**

28
Nc1ccc(CO[SiH2]CCO)cc1 C9H15NO2Si
C -0.8847 2.1769 0.4246
C -1.3475 1.3055 -0.5532
H -0.7717 -2.3160 1.8595
C -0.9642 -0.4396 -2.3365
C -0.4673 0.5794 -1.3511
H 1.6054 0.2098 -1.7630
O -0.6586 -1.7727 -1.9363
H -1.5859 2.7335 1.0324
Si -1.2308 -2.4595 -0.5558
C 0.9015 0.7613 -1.1528
H 1.4385 -3.0038 1.1371
H 1.8983 3.0820 1.8904
N 0.9610 3.2544 1.5686
H -2.4146 1.1784 -0.6858
C 1.3771 1.6225 -0.1756
H 0.3329 3.4419 2.3315
H -2.6810 -2.1787 -0.4301
C 0.4864 2.3417 0.6301
C 1.1496 -1.9725 0.9419
H -0.6144 -0.7639 1.0590
H 2.4435 1.7563 -0.0428
C -0.3647 -1.8258 0.9711
H -0.4926 -0.3014 -3.3085
O 1.7930 -1.1954 1.9446
H -2.0448 -0.3307 -2.4641
H -1.0082 -3.9057 -0.7307
H 1.5398 -1.7019 -0.0431
H 1.6040 -0.2758 1.7387

Rotational constants (GHz): 0.964, 0.545, 0.421

**Nc1ccc(CO[SiH2]c2ccc(Cl)cc2)cc1, C13H14ClNOSi**

31
Nc1ccc(CO[SiH2]c2ccc(Cl)cc2)cc1 C13H14ClNOSi
C -1.9967 -0.9662 1.0374
H 0.9758 2.9450 0.6573
C -1.7822 -2.2484 0.5567
C 1.5435 1.9389 -1.8163
C 1.2519 -0.1901 1.9206
C 1.0433 1.1879 1.8780
C 1.6337 -0.8501 0.7468
H -1.7957 1.2454 -3.5325
H 2.0375 -0.6793 -1.3426
C -1.4254 -2.4753 -0.7668
H -1.9613 1.1132 0.5608
C -1.8181 0.1115 0.1763
H 0.5594 -0.4544 3.8092
H 2.4737 1.7472 -2.3496
H -1.5156 2.5998 -1.5243
H -1.2758 -3.4854 -1.1191
C 1.1698 1.8796 0.6781
H 1.8127 -1.9175 0.7719
H -2.2812 -0.8170 2.0688
H 0.8855 -1.8683 2.9971
Cl -1.9407 -3.5962 1.6375
C -1.4337 -0.0720 -1.1547
C 1.5193 1.2238 -0.4974
Si -1.0776 1.3882 -2.2554
N 1.1345 -0.8996 3.1141
C -1.2576 -1.3853 -1.6105
H 1.4581 3.0162 -1.6554
C 1.7667 -0.1497 -0.4379
O 0.4981 1.5092 -2.6918
H -0.9660 -1.5663 -2.6379
H 0.7645 1.7152 2.7815

Rotational constants (GHz): 0.574, 0.334, 0.247

**Nc1ccc([SiH2]OCCF)cc1, C8H12FNOSi**

24
Nc1ccc([SiH2]OCCF)cc1 C8H12FNOSi
H -0.8689 -2.9768 0.8876
C -3.4433 0.4042 -1.2028
H 4.1389 1.8708 1.5871
N 3.3572 2.1691 1.0289
C 0.7045 0.2993 -0.7235
H -4.0926 1.1216 -0.7007
H -2.0754 0.1283 0.4037
C 1.6328 1.2833 -0.4233
F -2.5012 1.1197 -1.9270
O -2.0714 -1.5092 -0.8730
H 1.7162 2.1612 -1.0514
C -2.7591 -0.4777 -0.1981
H 0.0678 0.4314 -1.5898
H -3.5183 -0.9038 0.4644
H -4.0182 -0.1942 -1.9074
C 0.5599 -0.8408 0.0804
H 1.2972 -1.8005 1.8610
C 1.3872 -0.9434 1.2045
H 2.9503 -0.0700 2.3892
H 3.6481 2.7420 0.2551
H -0.2351 -3.0393 -1.4369
C 2.4615 1.1568 0.6955
C 2.3259 0.0314 1.5107
Si -0.6640 -2.1635 -0.3343

Rotational constants (GHz): 1.351, 0.453, 0.366